Electron affinities of radicals, calculated (gas phase, 298.15 K, ±0.5 kcal/mol)

radical	anion	electron affinity (kcal/mol)
N[N]c1nn[nH]c1S	N[N-]c1nn[nH]c1S	26.6
CCc1c(C[NH])cccc1NC(C)=O	CCc1c(C[NH-])cccc1NC(C)=O	29.3
CS[CH]C(=O)N(C)CN(C)C	CS[CH-]C(=O)N(C)CN(C)C	39.1
[CH2]C(=O)Nc1cccc(CN)c1CC	[CH2-]C(=O)Nc1cccc(CN)c1CC	43.7
CSC=C[C](C=O)C(C)(C)C	CSC=C[C-](C=O)C(C)(C)C	44.4
[O]N=Cc1nn[nH]n1	[O-]N=Cc1nn[nH]n1	48.4
C=CC(OC(=O)[CH]C1CO1)C1CCC1	C=CC(OC(=O)[CH-]C1CO1)C1CCC1	50.4
NNc1nn[nH]c1[S]	NNc1nn[nH]c1[S-]	58.9
CCc1c(CN)cccc1[N]C(C)=O	CCc1c(CN)cccc1[N-]C(C)=O	62.6
O=Cc1ccnc([S])c1	O=Cc1ccnc([S-])c1	69.0
[O]c1nnco1	[O-]c1nnco1	72.1
[O]c1nc(Br)n[nH]1	[O-]c1nc(Br)n[nH]1	73.5
C#Cc1cccc(C(=O)[N]Cc2ccccc2)c1	C#Cc1cccc(C(=O)[N-]Cc2ccccc2)c1	74.0
OC1=NC(Br)=N[N]1	Oc1nc(Br)n[n-]1	78.6
[C]#Cc1cccc(C(=O)NCc2ccccc2)c1	[C-]#Cc1cccc(C(=O)NCc2ccccc2)c1	79.3
ON=CC1=N[N]N=N1	ON=Cc1nn[n-]n1	103.5
CC(=O)Cc1cccc(OP([O])(=O)O)c1	CC(=O)Cc1cccc(OP(=O)([O-])O)c1	111.0